Enthalpies of homolysis, computed (isolated molecules, 298.15 K, some bonds left out, machine-learned potential, ±2 kJ/mol)

**CC(N=O)c1ccc(C#N)cc1**

bond,radicals formed,enthalpy of homolysis (kJ/mol)
C-C,methyl radical ([CH3]) + N#Cc1ccc([CH]N=O)cc1,240
C-N,C[CH]c1ccc(C#N)cc1 + [N]=O,109
C-C,C[CH]N=O + N#Cc1cc[c]cc1,299
C-C,CC(N=O)c1cc[c]cc1 + [C]#N,559
C-H,C[C](N=O)c1ccc(C#N)cc1 + hydrogen atom ([H]),271
C-H,CC(N=O)c1[c]cc(C#N)cc1 + hydrogen atom ([H]),474
C-H,CC(N=O)c1c[c]c(C#N)cc1 + hydrogen atom ([H]),479

**CC(=O)Nc1csc(OC(C)=O)n1**

bond,radicals formed,enthalpy of homolysis (kJ/mol)
C-C,methyl radical ([CH3]) + CC(=O)Oc1nc(N[C]=O)cs1,375
C-N,acetyl radical (C[C]=O) + CC(=O)Oc1nc([NH])cs1,346
C-N,CC([NH])=O + CC(=O)Oc1n[c]cs1,483
C-O,CC(=O)Nc1cs[c]n1 + CC([O])=O,410
C-O,CC(=O)Nc1csc([O])n1 + acetyl radical (C[C]=O),252
C-C,CC(=O)Nc1csc(O[C]=O)n1 + methyl radical ([CH3]),395
C-H,[CH2]C(=O)Nc1csc(OC(C)=O)n1 + hydrogen atom ([H]),409
N-H,CC(=O)[N]c1csc(OC(C)=O)n1 + hydrogen atom ([H]),409
C-H,CC(=O)Nc1[c]sc(OC(C)=O)n1 + hydrogen atom ([H]),500
C-H,[CH2]C(=O)Oc1nc(NC(C)=O)cs1 + hydrogen atom ([H]),413

**C=CCOCOC**

bond,radicals formed,enthalpy of homolysis (kJ/mol)
C-C,vinyl radical ([CH]=C) + [CH2]OCOC,408
C-O,allyl radical ([CH2]C=C) + COC[O],292
C-O,C=CC[O] + [CH2]OC,373
C-O,[CH2]OCC=C + methoxy radical (C[O]),372
C-O,C=CCOC[O] + methyl radical ([CH3]),347
C-H,[CH]=CCOCOC + hydrogen atom ([H]),466
C-H,C=[C]COCOC + hydrogen atom ([H]),457
C-H,C=C[CH]OCOC + hydrogen atom ([H]),342
C-H,C=CCO[CH]OC + hydrogen atom ([H]),407
C-H,[CH2]OCOCC=C + hydrogen atom ([H]),406

**CC1CCN(C(C)(C)C)C1**

bond,radicals formed,enthalpy of homolysis (kJ/mol)
C-C,methyl radical ([CH3]) + CC(C)(C)N1C[CH]CC1,364
C-N,CC1CC[N]C1 + tert-butyl radical (C[C](C)C),310
C-C,C[C](C)N1CCC(C)C1 + methyl radical ([CH3]),334
C-H,[CH2]C1CCN(C(C)(C)C)C1 + hydrogen atom ([H]),424
C-H,C[C]1CCN(C(C)(C)C)C1 + hydrogen atom ([H]),398
C-H,CC1[CH]CN(C(C)(C)C)C1 + hydrogen atom ([H]),407
C-H,CC1C[CH]N(C(C)(C)C)C1 + hydrogen atom ([H]),372
C-H,[CH2]C(C)(C)N1CCC(C)C1 + hydrogen atom ([H]),426
C-H,CC1[CH]N(C(C)(C)C)CC1 + hydrogen atom ([H]),373

**O=C(CC1CCCCC1)c1ccccn1**

bond,radicals formed,enthalpy of homolysis (kJ/mol)
C-C,O=[C]c1ccccn1 + [CH2]C1CCCCC1,369
C-C,[CH2]C(=O)c1ccccn1 + [CH]1CCCCC1,346
C-C,O=[C]CC1CCCCC1 + [c]1ccccn1,393
C-H,O=C([CH]C1CCCCC1)c1ccccn1 + hydrogen atom ([H]),379
C-H,O=C(C[C]1CCCCC1)c1ccccn1 + hydrogen atom ([H]),403
C-H,O=C(CC1[CH]CCCC1)c1ccccn1 + hydrogen atom ([H]),416
C-H,O=C(CC1C[CH]CCC1)c1ccccn1 + hydrogen atom ([H]),414
C-H,O=C(CC1CC[CH]CC1)c1ccccn1 + hydrogen atom ([H]),414
C-H,O=C(CC1CCCCC1)c1[c]cccn1 + hydrogen atom ([H]),481
C-H,O=C(CC1CCCCC1)c1c[c]ccn1 + hydrogen atom ([H]),469
C-H,O=C(CC1CCCCC1)c1cc[c]cn1 + hydrogen atom ([H]),475
C-H,O=C(CC1CCCCC1)c1ccc[c]n1 + hydrogen atom ([H]),450

**C#CCC(O)[Si](C)(C)C**

bond,radicals formed,enthalpy of homolysis (kJ/mol)
C-C,[C]#C + [CH2]C(O)[Si](C)(C)C,517
C-C,C#C[CH2] + C[Si](C)(C)[CH]O,298
C-O,C#CC[CH][Si](C)(C)C + hydroxyl radical ([OH]),379
C-Si,C#CC[CH]O + C[Si](C)C,348
C-Si,C#CCC(O)[Si](C)C + methyl radical ([CH3]),391
C-H,[C]#CCC(O)[Si](C)(C)C + hydrogen atom ([H]),556
C-H,C#C[CH]C(O)[Si](C)(C)C + hydrogen atom ([H]),368
C-H,C#CC[C](O)[Si](C)(C)C + hydrogen atom ([H]),375
O-H,C#CCC([O])[Si](C)(C)C + hydrogen atom ([H]),401
C-H,C#CCC(O)[Si]([CH2])(C)C + hydrogen atom ([H]),423

**C=CCNC(=O)OCCc1ccccc1**

bond,radicals formed,enthalpy of homolysis (kJ/mol)
C-C,vinyl radical ([CH]=C) + [CH2]NC(=O)OCCc1ccccc1,394
C-N,allyl radical ([CH2]C=C) + [NH]C(=O)OCCc1ccccc1,340
C-N,C=CC[NH] + O=[C]OCCc1ccccc1,427
C-O,C=CCN[C]=O + [O]CCc1ccccc1,418
C-O,C=CCNC([O])=O + [CH2]Cc1ccccc1,379
C-C,[CH2]OC(=O)NCC=C + benzyl radical ([CH2]c1ccccc1),326
C-C,[CH2]COC(=O)NCC=C + phenyl radical ([c]1ccccc1),436
C-H,[CH]=CCNC(=O)OCCc1ccccc1 + hydrogen atom ([H]),467
C-H,C=[C]CNC(=O)OCCc1ccccc1 + hydrogen atom ([H]),456
C-H,C=C[CH]NC(=O)OCCc1ccccc1 + hydrogen atom ([H]),332
N-H,C=CC[N]C(=O)OCCc1ccccc1 + hydrogen atom ([H]),454
C-H,C=CCNC(=O)O[CH]Cc1ccccc1 + hydrogen atom ([H]),412
C-H,C=CCNC(=O)OC[CH]c1ccccc1 + hydrogen atom ([H]),375
C-H,C=CCNC(=O)OCCc1[c]cccc1 + hydrogen atom ([H]),471
C-H,C=CCNC(=O)OCCc1c[c]ccc1 + hydrogen atom ([H]),471
C-H,C=CCNC(=O)OCCc1cc[c]cc1 + hydrogen atom ([H]),472

**c1ccc(ON2CC2C2CCC2)cc1**

bond,radicals formed,enthalpy of homolysis (kJ/mol)
C-O,phenyl radical ([c]1ccccc1) + [O]N1CC1C1CCC1,350
N-O,phenoxy radical ([O]c1ccccc1) + C1CC(C2C[N]2)C1,143
C-C,[CH]1CN1Oc1ccccc1 + [CH]1CCC1,413
C-H,[c]1ccc(ON2CC2C2CCC2)cc1 + hydrogen atom ([H]),475
C-H,[c]1cccc(ON2CC2C2CCC2)c1 + hydrogen atom ([H]),471
C-H,[c]1ccccc1ON1CC1C1CCC1 + hydrogen atom ([H]),479
C-H,[CH]1C(C2CCC2)N1Oc1ccccc1 + hydrogen atom ([H]),440
C-H,c1ccc(ON2C[C]2C2CCC2)cc1 + hydrogen atom ([H]),436
C-H,c1ccc(ON2CC2[C]2CCC2)cc1 + hydrogen atom ([H]),402
C-H,[CH]1CCC1C1CN1Oc1ccccc1 + hydrogen atom ([H]),420
C-H,[CH]1CC(C2CN2Oc2ccccc2)C1 + hydrogen atom ([H]),418